# Reaction energies, computed (gas phase, 298.15 K, from a machine-learned potential, ±0.03 eV)

reaction                                       type                                               ΔH (eV)  Gibbs energy of reaction (eV)
COC1CCC(NO)C1Cl + Cl ⇌ COC1CCC(NO)C1 + ClCl    reverse of the chlorination of a saturated carbon  1.311    1.300
COC1CCC(Cl)(NO)C1 + Cl ⇌ COC1CCC(NO)C1 + ClCl  reverse of the chlorination of a saturated carbon  1.425    1.392